## Calculated binding of pairs of molecules (isolated molecules, best geometry found, against the relaxed molecules far apart, ±0.4 kJ/mol)

pair: binding energy (kJ/mol); closest contact
bromide ([Br-]) with dimethyl ether (COC): 29.6; Br···H 2.87 Å